Bonds broken and formed (computed, gas phase, 298.15 K, bond dissociation enthalpies in kJ/mol, ±2 kJ/mol)

O=C(O)CC1CC=CCC1 + C → CC1C=CCCC1CC(=O)O + [H][H]: ΔH 48.4 kJ/mol
  broken: C-H in O=C(O)CC1CC=CCC1 353.4, C-H in C 438.0
  formed: C-C in CC1C=CCCC1CC(=O)O 307.6, H-H in [H][H] 435.4

O=CC1CC=CCC1 + C → CC=O + C1=CCCCC1: ΔH 17.6 kJ/mol
  broken: C-C in O=CC1CC=CCC1 346.0, C-H in C 438.0
  formed: C-C in CC=O 353.0, C-H in C1=CCCCC1 413.4

O=[N+]([O-])C1C=CCCC1 + CCl → C + O=[N+]([O-])C1C=CCC(Cl)C1: ΔH -29.4 kJ/mol
  broken: H-C in O=[N+]([O-])C1C=CCCC1 413.5, C-Cl in CCl 349.7
  formed: H-C in C 438.0, C-Cl in O=[N+]([O-])C1C=CCC(Cl)C1 354.6

OC1C=CCCC1Oc1ccccc1 + Br → OC1C=CCCC1Br + Oc1ccccc1: ΔH -16.7 kJ/mol
  broken: C-O in OC1C=CCCC1Oc1ccccc1 290.8, Br-H in Br 364.7
  formed: C-Br in OC1C=CCCC1Br 305.6, O-H in Oc1ccccc1 366.6